## Torsional profiles, calculated (isolated molecules, the rest relaxed at each angle, atoms numbered as in the SMILES, hydrogens last, ±0.004 eV)

### CC[C@@H]1NC(=O)NC1=O

C1-C2-C3-N4 angle (degrees),relative energy (eV)
0,0.193
15,0.144
30,0.072
45,0.015
60,0.000
75,0.036
90,0.112
105,0.190
120,0.230
135,0.204
150,0.144
165,0.076
180,0.041
195,0.042
210,0.087
225,0.138
240,0.153
255,0.119
270,0.060
285,0.014
300,0.010
315,0.053
330,0.124
345,0.184

### C[S@@](=O)c1ccncn1

C1-S2-C4-C5 angle (degrees),relative energy (eV)
0,0.324
15,0.329
30,0.330
45,0.317
60,0.290
75,0.268
90,0.253
105,0.236
120,0.221
135,0.215
150,0.215
165,0.213
180,0.190
195,0.139
210,0.075
225,0.022
240,0.000
255,0.014
270,0.060
285,0.128
300,0.206
315,0.274
330,0.309
345,0.320